## Computed electron affinities of radicals (isolated molecules, 298.15 K, ±0.5 kcal/mol)

{"radical": "N[N]C1CCOC1O", "anion": "N[N-]C1CCOC1O", "electron_affinity_kcal_per_mol": 20.5}
{"radical": "CSC1CCN([NH])C(=O)C1", "anion": "CSC1CCN([NH-])C(=O)C1", "electron_affinity_kcal_per_mol": 23.5}
{"radical": "[NH]CC(=O)OCOc1ccccc1", "anion": "[NH-]CC(=O)OCOc1ccccc1", "electron_affinity_kcal_per_mol": 30.2}
{"radical": "N[CH]C(=O)OCOc1ccccc1", "anion": "N[CH-]C(=O)OCOc1ccccc1", "electron_affinity_kcal_per_mol": 31.6}
{"radical": "CN(C)CNC(=O)[CH]C1CC1", "anion": "CN(C)CNC(=O)[CH-]C1CC1", "electron_affinity_kcal_per_mol": 34.0}
{"radical": "CSC1[CH]C(=O)N(N)CC1", "anion": "CSC1[CH-]C(=O)N(N)CC1", "electron_affinity_kcal_per_mol": 42.7}
{"radical": "[CH2]C(=O)Nn1cccc1", "anion": "[CH2-]C(=O)Nn1cccc1", "electron_affinity_kcal_per_mol": 47.3}
{"radical": "[CH2]C(=O)NCNC(=O)C(CC1CC1)C(F)(F)F", "anion": "[CH2-]C(=O)NCNC(=O)C(CC1CC1)C(F)(F)F", "electron_affinity_kcal_per_mol": 53.3}
{"radical": "[CH2]C(=O)Nc1cnc(OC2CCC(OC)O2)nn1", "anion": "[CH2-]C(=O)Nc1cnc(OC2CCC(OC)O2)nn1", "electron_affinity_kcal_per_mol": 55.2}
{"radical": "CN(C)C1=NC(C=O)=C[N]1", "anion": "CN(C)c1nc(C=O)c[n-]1", "electron_affinity_kcal_per_mol": 57.2}
{"radical": "CC(=O)NCNC(=O)[C](CC1CC1)C(F)(F)F", "anion": "CC(=O)NCNC(=O)[C-](CC1CC1)C(F)(F)F", "electron_affinity_kcal_per_mol": 60.3}
{"radical": "CC(=O)[N]n1cccc1", "anion": "CC(=O)[N-]n1cccc1", "electron_affinity_kcal_per_mol": 60.8}
{"radical": "CN(C)C[N]C(=O)CC1CC1", "anion": "CN(C)C[N-]C(=O)CC1CC1", "electron_affinity_kcal_per_mol": 64.3}
{"radical": "CCCNC(=O)[CH]C(=O)O", "anion": "CCCNC(=O)[CH-]C(=O)O", "electron_affinity_kcal_per_mol": 65.5}
{"radical": "COC1CCC(Oc2ncc([N]C(C)=O)nn2)O1", "anion": "COC1CCC(Oc2ncc([N-]C(C)=O)nn2)O1", "electron_affinity_kcal_per_mol": 77.5}
{"radical": "CC(=O)[N]CNC(=O)C(CC1CC1)C(F)(F)F", "anion": "CC(=O)[N-]CNC(=O)C(CC1CC1)C(F)(F)F", "electron_affinity_kcal_per_mol": 80.5}
{"radical": "CC(=O)NC[N]C(=O)C(CC1CC1)C(F)(F)F", "anion": "CC(=O)NC[N-]C(=O)C(CC1CC1)C(F)(F)F", "electron_affinity_kcal_per_mol": 83.5}
{"radical": "CCC[N]C(=O)CC(=O)O", "anion": "CCC[N-]C(=O)CC(=O)O", "electron_affinity_kcal_per_mol": 86.4}
{"radical": "CCCNC(=O)CC([O])=O", "anion": "CCCNC(=O)CC(=O)[O-]", "electron_affinity_kcal_per_mol": 94.5}
{"radical": "O=[N+]([O-])C1=C[N]N=N1", "anion": "O=[N+]([O-])c1c[n-]nn1", "electron_affinity_kcal_per_mol": 113.6}